**Proton affinities (computed, gas phase, 298.15 K, from a machine-learned potential, ±0.4 kcal/mol)**

C=CCCC(=N)O:

ion formed: atom, proton affinity (kcal/mol)
C=CCCC(=[NH2+])O: N, 227.1
C=CCCC(=N)[OH2+]: O, 186.1

CC#CCC(=O)Br:

CC#CCC(=[OH+])Br: O, 185.0

CSC(=O)C[SiH3]:

CSC(=[OH+])C[SiH3]: O, 202.0
C[SH+]C(=O)C[SiH3]: S, 190.1